Deprotonation enthalpies (calculated, gas phase, 298.15 K, machine-learned potential, ±2 kJ/mol)

**CC#CCC(=O)C=C(O)c1ccc(C#N)cc1**

ion formed: atom | deprotonation enthalpy (kJ/mol)
- CC#CCC(=O)C=C([O-])c1ccc(C#N)cc1: O | 1383.7

**CC#CCC(=O)C=CO**

- CC#CCC(=O)C=C[O-]: O | 1423.0
- CC#C[CH-]C(=O)C=CO: C | 1438.2